Bond dissociation enthalpies of methylsulfinylbenzene (CS(=O)c1ccccc1) (computed, isolated molecules, 298.15 K, from a machine-learned potential, ±0.5 kcal/mol)

{"bond": "C-S", "radicals_formed": "methyl radical ([CH3]) + O=[S]c1ccccc1", "bond_dissociation_enthalpy_kcal_per_mol": 51.2}
{"bond": "C-S", "radicals_formed": "C[S]=O + phenyl radical ([c]1ccccc1)", "bond_dissociation_enthalpy_kcal_per_mol": 65.7}
{"bond": "C-H", "radicals_formed": "[CH2]S(=O)c1ccccc1 + hydrogen atom ([H])", "bond_dissociation_enthalpy_kcal_per_mol": 102.3}
{"bond": "C-H", "radicals_formed": "CS(=O)c1[c]cccc1 + hydrogen atom ([H])", "bond_dissociation_enthalpy_kcal_per_mol": 112.7}
{"bond": "C-H", "radicals_formed": "CS(=O)c1c[c]ccc1 + hydrogen atom ([H])", "bond_dissociation_enthalpy_kcal_per_mol": 112.7}
{"bond": "C-H", "radicals_formed": "CS(=O)c1cc[c]cc1 + hydrogen atom ([H])", "bond_dissociation_enthalpy_kcal_per_mol": 113.1}